Enthalpies of isomers, computed (gas phase, 298.15 K)

**C18H30N2O (±1.3 kJ/mol)**

isomer                                                     ΔH relative to the lowest isomer listed (kJ/mol)
CN(C)[C@@H](N)[C@@H]1CC[C@H]2C[C@@H](Cc3ccoc3)CC[C@@H]2C1  0
CN(C)[C@@H](N)[C@H]1CC[C@@H]2C[C@@H](Cc3ccoc3)CC[C@H]2C1   3
CN(C)[C@@H](N)[C@@H]1CC[C@@H]2C[C@H](Cc3ccoc3)CC[C@H]2C1   20
CN(C)[C@@H](N)[C@@H]1CC[C@H]2C[C@@H](Cc3ccoc3)CC[C@H]2C1   29

**C5H10BNO4 (±0.9 kJ/mol)**

isomer                        ΔH relative to the lowest isomer listed (kJ/mol)
O=C1N[C@@H](B(O)O)[C@@H]1CCO  0
O=C1N[C@@H](B(O)O)[C@H]1CCO   11

**C12H18N2O (±1 kJ/mol)**

isomer                    ΔH relative to the lowest isomer listed (kJ/mol)
CCC/C(=N\Cc1ccc(N)cc1)OC  0
CCC/C(=N/Cc1ccc(N)cc1)OC  22

**C10H10BNO3 (±1 kJ/mol)**

isomer                       ΔH relative to the lowest isomer listed (kJ/mol)
N#Cc1ccc(C/C(O)=C/B(O)O)cc1  0
N#Cc1ccc(C/C(O)=C\B(O)O)cc1  17

**C6H14FO2P (±1.9 kJ/mol)**

isomer                     ΔH relative to the lowest isomer listed (kJ/mol)
CP(C)[C@@H](O)[C@H](O)CCF  0
COC(F)(CP(C)C)OC           7
CO[C@@](O)(CCF)P(C)C       28
CP(C)COCOCCF               77
COC(CF)(OC)P(C)C           90

**C12H14O4 (±3 kJ/mol)**

isomer                              ΔH relative to the lowest isomer listed (kJ/mol)
O=C(O)CCC(=O)C[C@@H](O)c1ccccc1     0
O=C(O)C[C@@H](O)CC(=O)Cc1ccccc1     2
O=C(CCc1ccccc1)C[C@@H](O)C(=O)O     6
O=C(O)CC(=O)C[C@@H](O)Cc1ccccc1     12
CC(=O)OCC(=O)C[C@@H](O)c1ccccc1     50
COC(=O)CC(=O)C[C@@H](O)c1ccccc1     60
COC(=O)/C=C(\O)Cc1ccc(OC)cc1        88
COc1ccc(C/C(O)=C/CC(=O)O)cc1        90
CC(=O)[C@@H](O)CC(=O)COc1ccccc1     121
O=C(/C=C/[C@@H](O)CCO)Oc1ccccc1     128
COc1ccc(CC(=O)C[C@@H](O)C=O)cc1     144
O=C(C[C@@H]1CO1)C[C@H](O)Oc1ccccc1  208

**C9H14O4S (±1 kJ/mol)**

isomer                               ΔH relative to the lowest isomer listed (kJ/mol)
C=C[C@@H](CC(C)=O)OC(=O)C[S@@](C)=O  0
C=C[C@@H](CC(C)=O)OC(=O)C[S@](C)=O   4

**C7H13BrO2Si (±2 kJ/mol)**

isomer                             ΔH relative to the lowest isomer listed (kJ/mol)
C[Si](C)(C)[C@@H]1COC(=O)[C@H]1Br  0
C[Si](C)(C)[C@@H](O)/C=C/C(=O)Br   72